Enthalpies of homolysis, calculated (gas phase, 298.15 K, ±0.02 eV)

C#CC=C(C)C(C)=O:

bond	radicals formed	enthalpy of homolysis (eV)
C-C	C#CC=C(C)[C]=O + methyl radical, [CH3]	3.656
C-H	C#CC=C([CH2])C(C)=O + hydrogen atom, [H]	3.702
C-C	C#CC=[C]C + acetyl radical, C[C]=O	4.134
C-H	C#CC=C(C)C([CH2])=O + hydrogen atom, [H]	4.202
C-H	C#C[C]=C(C)C(C)=O + hydrogen atom, [H]	4.366
C-C	C#CC=[C]C(C)=O + methyl radical, [CH3]	4.550
C-H	[C]#CC=C(C)C(C)=O + hydrogen atom, [H]	5.689
C-C	[C]#C + [CH]=C(C)C(C)=O	6.015

Cc1nncc(CO)n1:

bond	radicals formed	enthalpy of homolysis (eV)
C-H	Cc1nncc([CH]O)n1 + hydrogen atom, [H]	3.381
C-O	[CH2]c1cnnc(C)n1 + hydroxyl radical, [OH]	3.645
C-H	[CH2]c1nncc(CO)n1 + hydrogen atom, [H]	4.025
C-C	Cc1n[c]cnn1 + [CH2]O	4.124
C-C	methyl radical, [CH3] + OCc1cnn[c]n1	4.563
O-H	Cc1nncc(C[O])n1 + hydrogen atom, [H]	4.639
C-H	Cc1nn[c]c(CO)n1 + hydrogen atom, [H]	4.711

CCCNCCl:

bond	radicals formed	enthalpy of homolysis (eV)
C-Cl	[CH2]NCCC + chlorine atom, [Cl]	3.561
C-C	ethyl radical, [CH2]C + [CH2]NCCl	3.621
C-N	CCC[NH] + [CH2]Cl	3.741
C-N	[CH2]CC + [NH]CCl	3.778
C-C	methyl radical, [CH3] + [CH2]CNCCl	3.889
C-H	CC[CH]NCCl + hydrogen atom, [H]	4.067
C-H	CCCN[CH]Cl + hydrogen atom, [H]	4.187
C-H	C[CH]CNCCl + hydrogen atom, [H]	4.289
N-H	CCC[N]CCl + hydrogen atom, [H]	4.294
C-H	[CH2]CCNCCl + hydrogen atom, [H]	4.400

CSCC=CP(C)(C)=O:

bond	radicals formed	enthalpy of homolysis (eV)
C-S	C[S] + [CH2]C=CP(C)(C)=O	2.558
C-S	methyl radical, [CH3] + CP(C)(=O)C=CC[S]	3.232
C-H	CS[CH]C=CP(C)(C)=O + hydrogen atom, [H]	3.486
C-P	CSCC=C[P](C)=O + methyl radical, [CH3]	3.679
C-C	[CH2]SC + [CH]=CP(C)(C)=O	4.064
C-H	[CH2]SCC=CP(C)(C)=O + hydrogen atom, [H]	4.072
C-P	[CH]=CCSC + C[P](C)=O	4.182
C-H	[CH2]P(C)(=O)C=CCSC + hydrogen atom, [H]	4.467
C-H	CSCC=[C]P(C)(C)=O + hydrogen atom, [H]	4.564
C-H	CSC[C]=CP(C)(C)=O + hydrogen atom, [H]	4.596